**Bond strengths (calculated, isolated molecules, 298.15 K, some bonds left out, ±2 kJ/mol)**

[O-][O+]=Cc1cccs1

bond	radicals formed	bond dissociation enthalpy (kJ/mol)
C-H	[O-][O+]=[C]c1cccs1 + [H]	460.7
C-H	[O-][O+]=Cc1[c]ccs1 + [H]	486.0
C-H	[O-][O+]=Cc1c[c]cs1 + [H]	483.5
C-H	[O-][O+]=Cc1cc[c]s1 + [H]	488.2

c1cc2c(o1)CCCC2

bond	radicals formed	bond dissociation enthalpy (kJ/mol)
C-H	[c]1cc2c(o1)CCCC2 + [H]	499.7
C-H	[c]1coc2c1CCCC2 + [H]	499.3
C-H	[CH]1CCCc2ccoc21 + [H]	353.2
C-H	[CH]1CCc2ccoc2C1 + [H]	414.9
C-H	[CH]1CCc2occc2C1 + [H]	414.8
C-H	[CH]1CCCc2occc21 + [H]	369.8

NCN1CCC(F)C1

bond	radicals formed	bond dissociation enthalpy (kJ/mol)
C-N	[NH2] + [CH2]N1CCC(F)C1	335.0
C-N	[CH2]N + FC1CC[N]C1	307.2
C-F	NCN1C[CH]CC1 + [F]	470.7
N-H	[NH]CN1CCC(F)C1 + [H]	421.5
C-H	N[CH]N1CCC(F)C1 + [H]	385.8
C-H	NCN1[CH]CC(F)C1 + [H]	380.9
C-H	NCN1C[CH]C(F)C1 + [H]	414.0
C-H	NCN1CC[C](F)C1 + [H]	414.9
C-H	NCN1[CH]C(F)CC1 + [H]	365.8

C=CC(CC)SC=CC(C)=O

bond	radicals formed	bond dissociation enthalpy (kJ/mol)
C-C	[CH]=C + CC[CH]SC=CC(C)=O	398.7
C-C	C=C[CH]SC=CC(C)=O + [CH2]C	304.0
C-C	[CH2]C(C=C)SC=CC(C)=O + [CH3]	376.8
C-S	C=C[CH]CC + CC(=O)C=C[S]	223.1
C-S	C=CC([S])CC + [CH]=CC(C)=O	370.6
C-C	[CH]=CSC(C=C)CC + C[C]=O	408.9
C-C	C=CC(CC)SC=C[C]=O + [CH3]	350.8
C-H	[CH]=CC(CC)SC=CC(C)=O + [H]	466.9
C-H	C=[C]C(CC)SC=CC(C)=O + [H]	458.8
C-H	C=C[C](CC)SC=CC(C)=O + [H]	349.0
C-H	C=CC([CH]C)SC=CC(C)=O + [H]	412.3
C-H	[CH2]CC(C=C)SC=CC(C)=O + [H]	425.1
C-H	C=CC(CC)S[C]=CC(C)=O + [H]	435.8
C-H	C=CC(CC)SC=[C]C(C)=O + [H]	467.8
C-H	[CH2]C(=O)C=CSC(C=C)CC + [H]	403.2

C=CC(CCCO)CC(C)(C)C

bond	radicals formed	bond dissociation enthalpy (kJ/mol)
C-C	[CH]=C + CC(C)(C)C[CH]CCCO	408.1
C-C	C=C[CH]CC(C)(C)C + [CH2]CCO	299.6
C-C	[CH2]C(C=C)CC(C)(C)C + [CH2]CO	375.6
C-C	[CH2]CC(C=C)CC(C)(C)C + [CH2]O	360.8
C-O	[CH2]CCC(C=C)CC(C)(C)C + [OH]	392.9
C-C	C=C[CH]CCCO + [CH2]C(C)(C)C	300.9
C-C	[CH2]C(C=C)CCCO + C[C](C)C	355.8
C-C	C=CC(CCCO)C[C](C)C + [CH3]	357.8
C-H	[CH]=CC(CCCO)CC(C)(C)C + [H]	464.3
C-H	C=[C]C(CCCO)CC(C)(C)C + [H]	449.9
C-H	C=C[C](CCCO)CC(C)(C)C + [H]	341.1
C-H	C=CC([CH]CCO)CC(C)(C)C + [H]	412.0
C-H	C=CC(C[CH]CO)CC(C)(C)C + [H]	415.1
C-H	C=CC(CC[CH]O)CC(C)(C)C + [H]	396.9
O-H	C=CC(CCC[O])CC(C)(C)C + [H]	437.3
C-H	C=CC([CH]C(C)(C)C)CCCO + [H]	411.0
C-H	[CH2]C(C)(C)CC(C=C)CCCO + [H]	428.1

CP(C)C(Cc1ccc(C#N)cc1)N=O

bond	radicals formed	bond dissociation enthalpy (kJ/mol)
C-P	[CH3] + C[P]C(Cc1ccc(C#N)cc1)N=O	315.3
C-P	C[P]C + N#Cc1ccc(C[CH]N=O)cc1	184.0
C-C	CP(C)[CH]N=O + [CH2]c1ccc(C#N)cc1	189.9
C-C	[CH2]C(N=O)P(C)C + N#Cc1cc[c]cc1	427.3
C-C	CP(C)C(Cc1cc[c]cc1)N=O + [C]#N	560.3
C-N	CP(C)[CH]Cc1ccc(C#N)cc1 + [N]=O	152.7
C-H	[CH2]P(C)C(Cc1ccc(C#N)cc1)N=O + [H]	407.8
C-H	CP(C)[C](Cc1ccc(C#N)cc1)N=O + [H]	279.8
C-H	CP(C)C([CH]c1ccc(C#N)cc1)N=O + [H]	366.5
C-H	CP(C)C(Cc1[c]cc(C#N)cc1)N=O + [H]	472.7
C-H	CP(C)C(Cc1c[c]c(C#N)cc1)N=O + [H]	478.5

Sc1ccc(-c2ccccc2)[nH]1

bond	radicals formed	bond dissociation enthalpy (kJ/mol)
C-S	[SH] + [c]1ccc(-c2ccccc2)[nH]1	400.6
C-C	Sc1cc[c][nH]1 + [c]1ccccc1	527.3
S-H	[S]c1ccc(-c2ccccc2)[nH]1 + [H]	290.3
C-H	Sc1[c]cc(-c2ccccc2)[nH]1 + [H]	501.7
C-H	Sc1c[c]c(-c2ccccc2)[nH]1 + [H]	497.8
C-H	Sc1ccc(-c2[c]cccc2)[nH]1 + [H]	466.9
C-H	Sc1ccc(-c2c[c]ccc2)[nH]1 + [H]	471.4
C-H	Sc1ccc(-c2cc[c]cc2)[nH]1 + [H]	473.2
N-H	SC1=CC=C(c2ccccc2)[N]1 + [H]	343.7

CC(C)C(N)C(=O)OCS(C)(=O)=O

bond	radicals formed	bond dissociation enthalpy (kJ/mol)
C-C	[CH3] + C[CH]C(N)C(=O)OCS(C)(=O)=O	374.7
C-C	C[CH]C + CS(=O)(=O)COC(=O)[CH]N	286.3
C-N	CC(C)[CH]C(=O)OCS(C)(=O)=O + [NH2]	337.2
C-C	CC(C)[CH]N + CS(=O)(=O)CO[C]=O	373.0
C-O	CC(C)C(N)[C]=O + CS(=O)(=O)C[O]	417.8
C-S	[CH2]OC(=O)C(N)C(C)C + C[S](=O)=O	283.3
C-S	CC(C)C(N)C(=O)OC[S](=O)=O + [CH3]	301.8
C-H	[CH2]C(C)C(N)C(=O)OCS(C)(=O)=O + [H]	429.7
C-H	C[C](C)C(N)C(=O)OCS(C)(=O)=O + [H]	403.7
C-H	CC(C)[C](N)C(=O)OCS(C)(=O)=O + [H]	326.6
N-H	CC(C)C([NH])C(=O)OCS(C)(=O)=O + [H]	424.4
C-H	CC(C)C(N)C(=O)O[CH]S(C)(=O)=O + [H]	416.8
C-H	[CH2]S(=O)(=O)COC(=O)C(N)C(C)C + [H]	438.6